Conformers (computed, isolated molecules, atoms numbered as in the SMILES, hydrogens last, ±0.1 kcal/mol):

C[C@]12CC[C@@H](NC(=O)c3cnncc3CN)[C@@H]1CCNC2:

| conformer | shape | energy above the lowest (kcal/mol) |
| --- | --- | --- |
| 1 | C4-C5-N6-C7 -75°; C5-N6-C7-O8 -1°; N6-C7-C9-C10 -147°; C13-C14-C15-N16 104°; C14-C15-N16-H35 -59°; C1 on C2 axial; C3 on C2 equatorial; C5 on C17 equatorial; hydrogen bond N6-H···N16 1.97 Å | 0.00 |
| 2 | C4-C5-N6-C7 -90°; C5-N6-C7-O8 -2°; N6-C7-C9-C10 -43°; C13-C14-C15-N16 -97°; C14-C15-N16-H35 56°; C1 on C2 axial; C3 on C2 equatorial; C5 on C17 equatorial; hydrogen bond N16-H···O8 2.22 Å | 2.20 |
| 3 | C4-C5-N6-C7 -141°; C5-N6-C7-O8 2°; N6-C7-C9-C10 -38°; C13-C14-C15-N16 123°; C14-C15-N16-H35 -48°; C1 on C2 axial; C3 on C2 equatorial; C5 on C17 equatorial; hydrogen bond N16-H···O8 2.30 Å | 2.89 |
| 4 | C4-C5-N6-C7 -89°; C5-N6-C7-O8 -2°; N6-C7-C9-C10 -37°; C13-C14-C15-N16 121°; C14-C15-N16-H35 71°; C1 on C2 axial; C3 on C2 equatorial; C5 on C17 equatorial | 3.38 |
| 5 | C4-C5-N6-C7 -75°; C5-N6-C7-O8 1°; N6-C7-C9-C10 -37°; C13-C14-C15-N16 12°; C14-C15-N16-H35 -167°; C1 on C2 axial; C3 on C2 equatorial; C5 on C17 equatorial | 3.82 |

NC(=O)CSC(=O)C[C@H]1CO1:

| conformer | shape | energy above the lowest (kcal/mol) |
| --- | --- | --- |
| 1 | H12-N1-C2-O3 -4°; N1-C2-C4-S5 12°; C2-C4-S5-C6 -83°; C4-S5-C6-O7 -8°; S5-C6-C8-C9 -101°; hydrogen bond N1-H···O11 2.17 Å | 0.00 |
| 2 | H12-N1-C2-O3 172°; N1-C2-C4-S5 84°; C2-C4-S5-C6 -86°; C4-S5-C6-O7 2°; S5-C6-C8-C9 -113°; hydrogen bond N1-H···O7 2.09 Å | 0.41 |
| 3 | H12-N1-C2-O3 -8°; N1-C2-C4-S5 -82°; C2-C4-S5-C6 88°; C4-S5-C6-O7 -4°; S5-C6-C8-C9 137°; hydrogen bond N1-H···O7 2.08 Å | 0.43 |
| 4 | H12-N1-C2-O3 -173°; N1-C2-C4-S5 -83°; C2-C4-S5-C6 88°; C4-S5-C6-O7 -4°; S5-C6-C8-C9 167°; hydrogen bond N1-H···O7 2.09 Å | 1.03 |
| 5 | H12-N1-C2-O3 -6°; N1-C2-C4-S5 -83°; C2-C4-S5-C6 88°; C4-S5-C6-O7 -4°; S5-C6-C8-C9 -57°; hydrogen bond N1-H···O7 2.07 Å | 1.61 |

OCCc1ccon1:

| conformer | shape | energy above the lowest (kcal/mol) |
| --- | --- | --- |
| 1 | H9-O1-C2-C3 -66°; O1-C2-C3-C4 64°; C2-C3-C4-C5 172°; hydrogen bond O1-H···N8 2.15 Å | 0.00 |
| 2 | H9-O1-C2-C3 -177°; O1-C2-C3-C4 67°; C2-C3-C4-C5 -64° | 1.67 |
| 3 | H9-O1-C2-C3 73°; O1-C2-C3-C4 -61°; C2-C3-C4-C5 79° | 1.77 |
| 4 | H9-O1-C2-C3 74°; O1-C2-C3-C4 67°; C2-C3-C4-C5 -55° | 2.32 |
| 5 | H9-O1-C2-C3 67°; O1-C2-C3-C4 176°; C2-C3-C4-C5 -71° | 2.49 |